Distorted molecules, calculated positions (Å), displacements from the relaxed shape (Å), forces (kJ/mol/Å, ±0.9) and work on the way back, half of force times distance (kJ/mol). Atoms in the order of the SMILES, hydrogens last

C=CCSC(=O)CC(=O)OC

Positions:
C1 0.801 3.751 -2.079
C2 0.356 3.067 -1.046
C3 -0.800 2.224 -1.014
S4 -0.684 0.624 -1.760
C5 -0.065 -0.278 -0.292
O6 0.220 0.504 0.659
C7 0.176 -1.675 -0.658
C8 0.336 -2.370 0.778
O9 1.451 -2.856 0.968
O10 -0.523 -2.632 1.458
C11 -0.399 -3.152 2.684
H12 1.744 4.699 -1.933
H13 -0.031 4.345 -2.475
H14 1.407 2.507 -0.529
H15 -1.565 2.941 -1.523
H16 -1.102 2.317 0.060
H17 -0.719 -2.219 -1.118
H18 1.120 -1.752 -1.234
H19 -0.113 -4.229 2.584
H20 -1.609 -3.128 3.237
H21 0.198 -2.466 3.147

Displacements:
C1 0.021 -0.293 -0.207
C2 -0.188 0.107 0.089
C3 -0.013 -0.065 0.056
S4 0.063 0.025 -0.029
C5 -0.013 -0.052 0.038
O6 0.006 0.177 -0.048
C7 -0.024 0.027 -0.079
C8 -0.098 0.049 0.052
O9 -0.053 -0.060 -0.155
O10 0.194 -0.056 0.068
C11 0.176 0.020 -0.001
H12 -0.010 0.190 -0.044
H13 -0.032 -0.147 0.000
H14 0.078 -0.013 0.003
H15 -0.037 0.123 0.143
H16 0.040 0.113 0.104
H17 -0.072 -0.085 -0.008
H18 0.028 0.046 -0.038
H19 0.017 -0.070 -0.015
H20 -0.030 0.106 0.149
H21 0.144 0.081 -0.166

Forces:
C1 94.7 688.5 25.8
C2 714.9 -420.0 127.0
C3 -318.5 310.9 74.1
S4 -35.0 -38.8 56.7
C5 3.3 568.2 -31.7
O6 -53.7 -412.8 -159.0
C7 -121.9 -199.3 289.5
C8 1366.3 53.4 -1029.3
O9 102.2 65.8 18.3
O10 -1436.8 -34.9 465.8
C11 -461.0 -320.6 258.1
H12 -217.5 -360.5 -50.7
H13 7.5 -45.0 -131.0
H14 -303.3 161.2 -40.1
H15 51.1 -181.3 22.0
H16 -21.9 -126.6 -77.0
H17 119.4 124.0 14.0
H18 -67.2 -19.2 51.8
H19 23.3 112.0 63.2
H20 366.2 -2.1 -166.8
H21 187.6 77.0 219.2

Work:
C1 102.5
C2 84.0
C3 6.0
S4 2.4
C5 15.4
O6 32.9
C7 12.7
C8 92.4
O9 6.1
O10 122.6
C11 43.9
H12 32.0
H13 -3.2
H14 12.9
H15 10.5
H16 11.6
H17 9.6
H18 2.4
H19 4.2
H20 18.0
H21 1.6

Sum of the work: 620.5 kJ/mol. Energy above the relaxed shape: 641.0 kJ/mol

COC(=O)[C@@H]1O[C@@H]1CC#N

Positions:
C1 1.180 1.540 -2.240
O2 1.266 1.239 -0.809
C3 0.920 0.075 -0.519
O4 0.545 -0.812 -1.249
C5 0.960 -0.085 1.005
O6 1.000 -1.459 1.434
C7 -0.153 -0.807 1.727
C8 -1.470 -1.281 1.079
C9 -2.368 -0.206 0.872
N10 -3.191 0.609 0.832
H11 1.720 0.869 -2.876
H12 0.126 1.423 -2.577
H13 1.517 2.586 -2.266
H14 1.527 0.572 1.461
H15 -0.314 -0.447 2.759
H16 -1.857 -2.068 1.650
H17 -1.140 -1.631 0.006

Displacements:
C1 0.014 -0.001 0.009
O2 0.008 -0.001 0.040
C3 0.067 0.064 0.000
O4 0.075 0.006 0.053
C5 0.036 0.073 0.039
O6 0.012 0.035 -0.018
C7 0.045 -0.044 0.026
C8 -0.029 -0.011 0.068
C9 0.069 -0.002 -0.032
N10 0.006 -0.054 0.003
H11 -0.072 0.009 -0.057
H12 -0.010 -0.024 0.005
H13 0.004 0.025 0.083
H14 -0.027 0.015 -0.018
H15 0.016 0.001 0.029
H16 0.006 0.027 0.067
H17 0.047 -0.001 -0.010

Forces:
C1 -122.7 103.6 33.0
O2 117.3 327.0 -236.6
C3 -153.9 -397.7 279.6
O4 12.2 24.5 -45.1
C5 -346.9 -383.2 -301.1
O6 135.4 -46.9 17.4
C7 -132.3 183.5 25.8
C8 343.5 1.2 -313.3
C9 -151.6 86.7 58.4
N10 31.4 2.6 -23.2
H11 77.1 -29.3 18.9
H12 59.4 36.2 47.9
H13 -15.0 -58.7 -38.8
H14 262.2 279.8 250.0
H15 31.1 -42.2 -29.9
H16 -77.5 -105.4 62.5
H17 -69.6 18.5 194.5

Work:
C1 0.8
O2 4.4
C3 17.9
O4 0.7
C5 26.1
O6 0.2
C7 6.7
C8 15.6
C9 6.3
N10 0.0
H11 3.4
H12 0.6
H13 2.4
H14 3.7
H15 0.2
H16 -0.4
H17 2.6

Sum of the work: 91.1 kJ/mol. Energy above the relaxed shape: 87.7 kJ/mol